Reaction enthalpies from bond strengths (calculated, gas phase, 298.15 K, bond dissociation enthalpies in kcal/mol, ±0.5 kcal/mol)

CCCOCC(C)C + chlorine, ClCl → CC(C)COCCCl + chloromethane, CCl; broken C-C in CCCOCC(C)C 90.5, Cl-Cl in chlorine, ClCl 57.8; formed C-Cl in CC(C)COCCCl 84.9, C-Cl in chloromethane, CCl 83.6; ΔH 148.3 - 168.5 = -20.2 kcal/mol